Relaxed molecules: calculated positions (Å); atoms in the order of the SMILES, hydrogens last

CC(C)(C)/C=C/[C@@H]1C[C@@H]1[SiH3]

{"atoms": ["C", "C", "C", "C", "C", "C", "C", "C", "C", "Si", "H", "H", "H", "H", "H", "H", "H", "H", "H", "H", "H", "H", "H", "H", "H", "H", "H", "H"],
 "positions": [[-1.68, -1.45, 1.18], [-1.49, 0.04, 0.94], [-1.89, 0.81, 2.2], [-2.38, 0.49, -0.22], [-0.06, 0.39, 0.6], [0.97, -0.45, 0.49], [2.34, -0.08, 0.07], [2.64, 1.18, -0.67], [2.71, -0.14, -1.4], [1.44, -0.57, -2.68], [-1.07, -1.81, 2.01], [-1.42, -2.03, 0.29], [-2.72, -1.66, 1.42], [-1.76, 1.88, 2.07], [-2.94, 0.62, 2.44], [-1.29, 0.5, 3.06], [-2.11, -0.04, -1.14], [-3.43, 0.28, 0.0], [-2.27, 1.56, -0.4], [0.11, 1.45, 0.42], [0.81, -1.51, 0.68], [3.12, -0.42, 0.74], [1.81, 1.84, -0.91], [3.56, 1.69, -0.45], [3.72, -0.5, -1.6], [2.06, -0.5, -4.02], [0.31, 0.37, -2.63], [0.92, -1.95, -2.49]]}

Bonds of each atom but hydrogen, with their lengths:
C1: C2 1.52, H11 1.09, H12 1.09, H13 1.09
C2: C1 1.52, C3 1.53, C4 1.53, C5 1.51
C3: C2 1.53, H14 1.09, H15 1.09, H16 1.09
C4: C2 1.53, H17 1.10, H18 1.09, H19 1.09
C5: C2 1.51, C6 1.33, H20 1.09
C6: C5 1.33, C7 1.48, H21 1.09
C7: C6 1.48, C8 1.49, C9 1.52, H22 1.08
C8: C7 1.49, C9 1.51, H23 1.09, H24 1.07
C9: C7 1.52, C8 1.51, Si10 1.85, H25 1.09
Si10: C9 1.85, H26 1.48, H27 1.47, H28 1.49

Double bond: C5=C6

C5=C6 E: C2 and C7 on opposite sides

O=C[C@@H](O)/C=C\O

{"atoms": ["O", "C", "C", "O", "C", "C", "O", "H", "H", "H", "H", "H", "H"],
 "positions": [[-1.97, 1.37, -0.97], [-0.99, 1.5, -0.27], [-0.47, 0.35, 0.56], [-1.25, -0.79, 0.31], [0.99, 0.14, 0.26], [1.54, -0.98, -0.22], [0.91, -2.13, -0.53], [-0.44, 2.45, -0.22], [-0.58, 0.65, 1.61], [-1.97, -0.49, -0.28], [1.65, 0.97, 0.47], [2.6, -1.03, -0.4], [-0.02, -2.01, -0.33]]}

Bonds of each atom but hydrogen, with their lengths:
O1: C2 1.21
C2: O1 1.21, C3 1.51, H8 1.10
C3: C2 1.51, O4 1.40, C5 1.51, H9 1.10
O4: C3 1.40, H10 0.98
C5: C3 1.51, C6 1.34, H11 1.08
C6: C5 1.34, O7 1.35, H12 1.08
O7: C6 1.35, H13 0.96

Double bonds: O1=C2, C5=C6

C3 [C@@H]: H9, O4, C5 clockwise seen from C2
C5=C6 Z: C3 and O7 on the same side

C=C/C=C(\Cc1ccccc1)C(=O)C#N

{"atoms": ["C", "C", "C", "C", "C", "C", "C", "C", "C", "C", "C", "C", "O", "C", "N", "H", "H", "H", "H", "H", "H", "H", "H", "H", "H", "H"],
 "positions": [[-1.5, 3.18, 1.9], [-1.04, 1.93, 1.72], [0.33, 1.68, 1.33], [0.88, 0.47, 1.08], [0.17, -0.85, 1.11], [-0.21, -1.3, -0.28], [0.52, -2.28, -0.94], [0.19, -2.67, -2.23], [-0.89, -2.08, -2.88], [-1.63, -1.1, -2.24], [-1.29, -0.71, -0.95], [2.3, 0.4, 0.71], [2.91, -0.63, 0.52], [3.03, 1.69, 0.58], [3.62, 2.68, 0.47], [-0.86, 4.04, 1.77], [-2.53, 3.36, 2.19], [-1.71, 1.09, 1.85], [0.96, 2.56, 1.24], [-0.72, -0.77, 1.73], [0.82, -1.59, 1.56], [1.37, -2.73, -0.44], [0.77, -3.43, -2.73], [-1.15, -2.38, -3.89], [-2.47, -0.63, -2.73], [-1.87, 0.06, -0.45]]}

Bonds of each atom but hydrogen, with their lengths:
C1: C2 1.34, H16 1.08, H17 1.09
C2: C1 1.34, C3 1.45, H18 1.08
C3: C2 1.45, C4 1.35, H19 1.09
C4: C3 1.35, C5 1.50, C12 1.47
C5: C4 1.50, C6 1.51, H20 1.09, H21 1.08
C6: C5 1.51, C7 1.39, C11 1.40
C7: C6 1.39, C8 1.39, H22 1.08
C8: C7 1.39, C9 1.39, H23 1.08
C9: C8 1.39, C10 1.38, H24 1.09
C10: C9 1.38, C11 1.39, H25 1.08
C11: C6 1.40, C10 1.39, H26 1.09
C12: C4 1.47, O13 1.21, C14 1.49
O13: C12 1.21
C14: C12 1.49, N15 1.16
N15: C14 1.16

Double bonds: C1=C2, C3=C4, C12=O13
Triple bond: C14#N15
Aromatic bonds: C6:C7, C6:C11, C7:C8, C8:C9, C9:C10, C10:C11

C3=C4 E: C2 and C12 on opposite sides

CC#C/C=C\C=C/CF

{"atoms": ["C", "C", "C", "C", "C", "C", "C", "C", "F", "H", "H", "H", "H", "H", "H", "H", "H", "H"],
 "positions": [[2.28, -1.6, 2.95], [1.23, -1.58, 1.93], [0.37, -1.55, 1.09], [-0.65, -1.56, 0.1], [-0.97, -0.51, -0.69], [-0.27, 0.76, -0.62], [-0.48, 1.87, -1.34], [-1.48, 2.14, -2.42], [-2.3, 1.06, -2.71], [3.26, -1.49, 2.5], [2.26, -2.55, 3.49], [2.14, -0.79, 3.67], [-1.21, -2.48, -0.01], [-1.76, -0.63, -1.41], [0.52, 0.81, 0.12], [0.15, 2.73, -1.14], [-2.12, 2.97, -2.14], [-0.96, 2.41, -3.35]]}

Bonds of each atom but hydrogen, with their lengths:
C1: C2 1.46, H10 1.08, H11 1.09, H12 1.09
C2: C1 1.46, C3 1.20
C3: C2 1.20, C4 1.42
C4: C3 1.42, C5 1.35, H13 1.08
C5: C4 1.35, C6 1.45, H14 1.08
C6: C5 1.45, C7 1.34, H15 1.08
C7: C6 1.34, C8 1.50, H16 1.08
C8: C7 1.50, F9 1.39, H17 1.08, H18 1.10
F9: C8 1.39

Double bonds: C4=C5, C6=C7
Triple bond: C2#C3

C4=C5 Z: C3 and C6 on the same side
C6=C7 Z: C5 and C8 on the same side

C=C/C=C(\C(=O)OC(C)=O)c1ccncc1

{"atoms": ["C", "C", "C", "C", "C", "O", "O", "C", "C", "O", "C", "C", "C", "N", "C", "C", "H", "H", "H", "H", "H", "H", "H", "H", "H", "H", "H"],
 "positions": [[3.34, 1.88, -2.35], [2.08, 1.47, -2.18], [1.73, 0.59, -1.08], [0.51, 0.07, -0.79], [-0.66, 0.33, -1.66], [-0.64, 0.52, -2.84], [-1.9, 0.25, -1.03], [-2.1, 0.98, 0.12], [-3.35, 0.53, 0.81], [-1.35, 1.84, 0.47], [0.33, -0.77, 0.42], [-0.42, -1.94, 0.38], [-0.53, -2.71, 1.53], [0.03, -2.4, 2.69], [0.74, -1.27, 2.73], [0.92, -0.43, 1.63], [4.13, 1.57, -1.68], [3.61, 2.54, -3.16], [1.3, 1.77, -2.87], [2.54, 0.34, -0.41], [-4.17, 0.5, 0.1], [-3.57, 1.21, 1.62], [-3.19, -0.47, 1.19], [-0.9, -2.27, -0.54], [-1.11, -3.63, 1.51], [1.18, -1.01, 3.68], [1.47, 0.49, 1.74]]}

Bonds of each atom but hydrogen, with their lengths:
C1: C2 1.34, H17 1.08, H18 1.08
C2: C1 1.34, C3 1.45, H19 1.08
C3: C2 1.45, C4 1.36, H20 1.08
C4: C3 1.36, C5 1.48, C11 1.48
C5: C4 1.48, O6 1.20, O7 1.39
O6: C5 1.20
O7: C5 1.39, C8 1.38
C8: O7 1.38, C9 1.50, O10 1.19
C9: C8 1.50, H21 1.09, H22 1.08, H23 1.08
O10: C8 1.19
C11: C4 1.48, C12 1.39, C16 1.39
C12: C11 1.39, C13 1.39, H24 1.09
C13: C12 1.39, N14 1.32, H25 1.09
N14: C13 1.32, C15 1.34
C15: N14 1.34, C16 1.40, H26 1.08
C16: C11 1.39, C15 1.40, H27 1.08

Double bonds: C1=C2, C3=C4, C5=O6, C8=O10
Aromatic bonds: C11:C12, C11:C16, C12:C13, C13:N14, N14:C15, C15:C16

C3=C4 Z: C2 and C5 on the same side

CC(=O)O[C@@H](CC=O)C(C)(C)C

{"atoms": ["C", "C", "O", "O", "C", "C", "C", "O", "C", "C", "C", "C", "H", "H", "H", "H", "H", "H", "H", "H", "H", "H", "H", "H", "H", "H", "H", "H"],
 "positions": [[1.65, -0.99, 2.89], [0.58, -0.21, 2.2], [-0.29, 0.42, 2.75], [0.7, -0.31, 0.86], [-0.27, 0.41, 0.07], [0.35, 1.77, -0.27], [0.57, 2.6, 0.96], [1.67, 2.92, 1.35], [-0.62, -0.47, -1.14], [0.6, -0.74, -2.02], [-1.18, -1.79, -0.61], [-1.71, 0.23, -1.96], [2.62, -0.66, 2.54], [1.57, -0.85, 3.96], [1.55, -2.05, 2.65], [-1.16, 0.55, 0.67], [-0.34, 2.31, -0.92], [1.3, 1.63, -0.78], [-0.33, 2.91, 1.51], [0.32, -1.44, -2.81], [1.4, -1.19, -1.44], [0.97, 0.17, -2.48], [-0.43, -2.34, -0.05], [-2.04, -1.62, 0.03], [-1.5, -2.42, -1.45], [-2.57, 0.48, -1.34], [-1.34, 1.14, -2.43], [-2.05, -0.44, -2.75]]}

Bonds of each atom but hydrogen, with their lengths:
C1: C2 1.49, H13 1.08, H14 1.08, H15 1.09
C2: C1 1.49, O3 1.21, O4 1.35
O3: C2 1.21
O4: C2 1.35, C5 1.44
C5: O4 1.44, C6 1.53, C9 1.54, H16 1.08
C6: C5 1.53, C7 1.50, H17 1.09, H18 1.09
C7: C6 1.50, O8 1.21, H19 1.10
O8: C7 1.21
C9: C5 1.54, C10 1.53, C11 1.53, C12 1.53
C10: C9 1.53, H20 1.09, H21 1.09, H22 1.08
C11: C9 1.53, H23 1.09, H24 1.09, H25 1.10
C12: C9 1.53, H26 1.09, H27 1.09, H28 1.09

Double bonds: C2=O3, C7=O8

C5 [C@@H]: H16, C6, C9 clockwise seen from O4